## Reaction enthalpies from bond strengths (computed, gas phase, 298.15 K, bond dissociation enthalpies in kJ/mol, ±2 kJ/mol)

NCC1C(=O)NC(=O)C1C=O + hydrogen fluoride, F → O=CC1C(=O)NC(=O)C1CF + ammonia, N; broken C-N in NCC1C(=O)NC(=O)C1C=O 372.3, F-H in hydrogen fluoride, F 570.3; formed C-F in O=CC1C(=O)NC(=O)C1CF 474.4, N-H in ammonia, N 448.6; ΔH 942.6 - 923.0 = 19.6 kJ/mol

CC(=O)CNS(=O)(=O)c1cccc(C=O)c1 + hydrogen fluoride, F → fluoromethane, CF + O=CCNS(=O)(=O)c1cccc(C=O)c1; broken C-C in CC(=O)CNS(=O)(=O)c1cccc(C=O)c1 364.5, F-H in hydrogen fluoride, F 570.3; formed C-F in fluoromethane, CF 461.5, C-H in O=CCNS(=O)(=O)c1cccc(C=O)c1 378.6; ΔH 934.8 - 840.1 = 94.7 kJ/mol